# Conformers (calculated, isolated molecules, atoms numbered as in the SMILES, hydrogens last, ±0.1 kcal/mol)

## CC(=O)[C@@H]1CNC[C@H](NN)[C@@H]1S(N)(=O)=O

conformer,shape,relative energy (kcal/mol)
1,C1-C2-C4-C5 -30°; C7-C8-N9-N10 -178°; C8-N9-N10-H27 94°; C8-C11-S12-N13 125°; C11-S12-N13-H30 70°; C2 on C4 equatorial; N9 on C8 equatorial; S12 on C11 axial; hydrogen bond N9-H···O15 2.13 Å; hydrogen bond N13-H···O3 2.16 Å,0.00
2,C1-C2-C4-C5 -151°; C7-C8-N9-N10 180°; C8-N9-N10-H27 -145°; C8-C11-S12-N13 -81°; C11-S12-N13-H30 148°; C2 on C4 equatorial; N9 on C8 equatorial; S12 on C11 axial; hydrogen bond N9-H···O14 2.23 Å; hydrogen bond N13-H···O3 2.19 Å,1.20
3,C1-C2-C4-C5 -27°; C7-C8-N9-N10 171°; C8-N9-N10-H27 -85°; C8-C11-S12-N13 129°; C11-S12-N13-H30 55°; C2 on C4 equatorial; N9 on C8 equatorial; S12 on C11 axial; hydrogen bond N9-H···O15 2.10 Å; hydrogen bond N13-H···O3 2.19 Å,2.59
4,C1-C2-C4-C5 177°; C7-C8-N9-N10 173°; C8-N9-N10-H27 95°; C8-C11-S12-N13 83°; C11-S12-N13-H30 100°; C2 on C4 equatorial; N9 on C8 equatorial; S12 on C11 axial,3.85
5,C1-C2-C4-C5 9°; C7-C8-N9-N10 68°; C8-N9-N10-H27 90°; C8-C11-S12-N13 73°; C11-S12-N13-H30 -98°; C2 on C4 equatorial; N9 on C8 equatorial; S12 on C11 axial,4.63

## C[C@@H]1C[C@@H](C(=O)O[C@@H]2CCO[C@@H]2C)C[C@H]2CCC[C@@H]2C1

conformer,shape,relative energy (kcal/mol)
1,C3-C4-C5-O6 124°; C4-C5-O7-C8 -180°; C5-O7-C8-C9 -81°,0.00
2,C3-C4-C5-O6 -3°; C4-C5-O7-C8 179°; C5-O7-C8-C9 -156°,0.55
3,C3-C4-C5-O6 100°; C4-C5-O7-C8 172°; C5-O7-C8-C9 -80°,0.57
4,C3-C4-C5-O6 121°; C4-C5-O7-C8 178°; C5-O7-C8-C9 -152°,0.61
5,C3-C4-C5-O6 126°; C4-C5-O7-C8 -179°; C5-O7-C8-C9 -81°,1.25

## C[C@@H]1C[C@@H](C(=O)O[C@@H]2CCO[C@@H]2C)C[C@H]2CCC[C@H]2C1

conformer,shape,relative energy (kcal/mol)
1,C3-C4-C5-O6 102°; C4-C5-O7-C8 178°; C5-O7-C8-C9 -153°,0.00
2,C3-C4-C5-O6 -104°; C4-C5-O7-C8 -179°; C5-O7-C8-C9 -153°,0.21
3,C3-C4-C5-O6 23°; C4-C5-O7-C8 -177°; C5-O7-C8-C9 -86°,0.22
4,C3-C4-C5-O6 114°; C4-C5-O7-C8 179°; C5-O7-C8-C9 -151°,0.31
5,C3-C4-C5-O6 -21°; C4-C5-O7-C8 -180°; C5-O7-C8-C9 -157°,0.47

## C[C@@H]1C[C@@H](C(=O)O[C@@H]2CCO[C@H]2C)C[C@@H]2CCC[C@@H]2C1

conformer,shape,relative energy (kcal/mol)
1,C3-C4-C5-O6 1°; C4-C5-O7-C8 179°; C5-O7-C8-C9 -175°,0.00
2,C3-C4-C5-O6 73°; C4-C5-O7-C8 177°; C5-O7-C8-C9 -75°,2.75
3,C3-C4-C5-O6 10°; C4-C5-O7-C8 -179°; C5-O7-C8-C9 54°,3.24
4,C3-C4-C5-O6 100°; C4-C5-O7-C8 175°; C5-O7-C8-C9 -80°,4.38
5,C3-C4-C5-O6 101°; C4-C5-O7-C8 178°; C5-O7-C8-C9 -76°,4.56

## C[C@@H]1C[C@@H](C(=O)O[C@@H]2CCO[C@H]2C)C[C@@H]2CCC[C@H]2C1

conformer,shape,relative energy (kcal/mol)
1,C3-C4-C5-O6 135°; C4-C5-O7-C8 -180°; C5-O7-C8-C9 -172°,0.00
2,C3-C4-C5-O6 133°; C4-C5-O7-C8 -180°; C5-O7-C8-C9 -76°,0.21
3,C3-C4-C5-O6 108°; C4-C5-O7-C8 178°; C5-O7-C8-C9 -172°,1.48
4,C3-C4-C5-O6 92°; C4-C5-O7-C8 175°; C5-O7-C8-C9 -77°,2.08
5,C3-C4-C5-O6 20°; C4-C5-O7-C8 -175°; C5-O7-C8-C9 -82°,2.40

## CC(C)c1nnc2cnc3ccccc3c2n1

conformer,shape,relative energy (kcal/mol)
1,C1-C2-C4-N5 118°,0.00
2,C1-C2-C4-N5 -62°,0.13